**Reaction thermochemistry, calculated (isolated molecules, 298.15 K, from a machine-learned potential, ±3 kJ/mol)**

reaction: heat of reaction (kJ/mol); Gibbs energy of reaction (kJ/mol)
CC + COCNS(C)(=O)=O -> CCS(=O)(=O)NCOC + C: -16.4; -12.6
CCS(=O)(=O)NCOCCl + Cl -> CCS(=O)(=O)NCOC + ClCl: 128.9; 125.1
COCNS(=O)(=O)CCCl + Cl -> CCS(=O)(=O)NCOC + ClCl: 103.9; 100.7
OCC(O)CC1CC1 -> O=C(CO)CC1CC1 + [H][H]: 61.0; 22.0
OCC(CC1CC1)=NO + O -> O=C(CO)CC1CC1 + NO: 37.3; 30.6
CCCCC(=O)CO -> O=C(CO)CC1CC1 + [H][H]: 154.3; 121.2
O=C(CC1CC1)C(O)Cl + Cl -> O=C(CO)CC1CC1 + ClCl: 132.6; 128.7
NC(Cl)(CS)CCc1ccccc1 + Cl -> NC(CS)CCc1ccccc1 + ClCl: 155.5; 149.6
NC(CS)C(Cl)Cc1ccccc1 + Cl -> NC(CS)CCc1ccccc1 + ClCl: 135.3; 132.3
CC(N)CS + CCc1ccccc1 -> NC(CS)CCc1ccccc1 + C: -12.8; -0.8
NC(CS)CCc1ccc(Cl)cc1 + Cl -> NC(CS)CCc1ccccc1 + ClCl: 121.7; 120.2